## Computed conformers of CC#C/C=N/OC(=O)CSC (isolated molecules, atoms numbered as in the SMILES, hydrogens last, machine-learned potential, ±0.4 kJ/mol)

conformer: shape, energy above the lowest (kJ/mol)
1: C4-N5-O6-C7 175°; N5-O6-C7-O8 178°; O6-C7-C9-S10 -80°; C7-C9-S10-C11 -67°, 0.00
2: C4-N5-O6-C7 177°; N5-O6-C7-O8 2°; O6-C7-C9-S10 89°; C7-C9-S10-C11 68°, 1.05
3: C4-N5-O6-C7 180°; N5-O6-C7-O8 -179°; O6-C7-C9-S10 -177°; C7-C9-S10-C11 -68°, 4.90
4: C4-N5-O6-C7 -180°; N5-O6-C7-O8 180°; O6-C7-C9-S10 177°; C7-C9-S10-C11 67°, 4.95
5: C4-N5-O6-C7 180°; N5-O6-C7-O8 -1°; O6-C7-C9-S10 172°; C7-C9-S10-C11 68°, 6.18